Enthalpies of isomers (computed, gas phase, 298.15 K, machine-learned potential, ±1.3 kJ/mol):

C15H20BNO3

isomer,ΔH relative to the lowest isomer listed (kJ/mol)
OB(O)[C@H]1C[C@H]2C[C@H](/N=C\c3ccccc3)OCC[C@H]21,41
OB(O)[C@H]1C[C@H]2C[C@H](/N=C\c3ccccc3)OCC[C@@H]21,40
OB(O)[C@H]1C[C@H]2C[C@@H](/N=C/c3ccccc3)OCC[C@H]21,3
OB(O)[C@H]1C[C@H]2C[C@H](/N=C/c3ccccc3)OCC[C@@H]21,0

C14H18F3N3O

isomer,ΔH relative to the lowest isomer listed (kJ/mol)
CC(C)(CC(F)(F)F)/C(=N/OCc1cnccn1)C1CC1,0
CC(C)(CC(F)(F)F)/C(=N\OCc1cnccn1)C1CC1,0